Computed conformers (isolated molecules, atoms numbered as in the SMILES, hydrogens last, ±0.004 eV)

CN(C)/C=C/OCO:

conformer,shape,energy above the lowest (eV)
1,C1-N2-C4-C5 5°; C4-C5-O6-C7 -142°; C5-O6-C7-O8 -69°; O6-C7-O8-H19 -64°,0.000
2,C1-N2-C4-C5 7°; C4-C5-O6-C7 20°; C5-O6-C7-O8 -75°; O6-C7-O8-H19 -62°,0.009
3,C1-N2-C4-C5 -140°; C4-C5-O6-C7 114°; C5-O6-C7-O8 -72°; O6-C7-O8-H19 63°,0.026
4,C1-N2-C4-C5 5°; C4-C5-O6-C7 1°; C5-O6-C7-O8 -76°; O6-C7-O8-H19 62°,0.076
5,C1-N2-C4-C5 136°; C4-C5-O6-C7 1°; C5-O6-C7-O8 178°; O6-C7-O8-H19 63°,0.084

CN(C)/C=C\OCO:

conformer,shape,energy above the lowest (eV)
1,C1-N2-C4-C5 -109°; C4-C5-O6-C7 11°; C5-O6-C7-O8 -71°; O6-C7-O8-H19 78°,0.000
2,C1-N2-C4-C5 20°; C4-C5-O6-C7 -159°; C5-O6-C7-O8 -69°; O6-C7-O8-H19 -62°,0.120
3,C1-N2-C4-C5 14°; C4-C5-O6-C7 111°; C5-O6-C7-O8 -71°; O6-C7-O8-H19 66°,0.132
4,C1-N2-C4-C5 -157°; C4-C5-O6-C7 -142°; C5-O6-C7-O8 -71°; O6-C7-O8-H19 86°,0.225
5,C1-N2-C4-C5 149°; C4-C5-O6-C7 139°; C5-O6-C7-O8 169°; O6-C7-O8-H19 -61°,0.227

CN(C)/C=C\OCP(C)C:

conformer,shape,energy above the lowest (eV)
1,C1-N2-C4-C5 -153°; C4-C5-O6-C7 152°; C5-O6-C7-P8 175°; O6-C7-P8-C9 -50°,0.000
2,C1-N2-C4-C5 54°; C4-C5-O6-C7 146°; C5-O6-C7-P8 -101°; O6-C7-P8-C9 -51°,0.009
3,C1-N2-C4-C5 -6°; C4-C5-O6-C7 -133°; C5-O6-C7-P8 -173°; O6-C7-P8-C9 -48°,0.020
4,C1-N2-C4-C5 29°; C4-C5-O6-C7 -170°; C5-O6-C7-P8 99°; O6-C7-P8-C9 -53°,0.031
5,C1-N2-C4-C5 -56°; C4-C5-O6-C7 -52°; C5-O6-C7-P8 -100°; O6-C7-P8-C9 -49°,0.097

CN(C)CO/C=C/[C@H]1CO1:

conformer,shape,energy above the lowest (eV)
1,C1-N2-C4-O5 64°; N2-C4-O5-C6 -179°; C4-O5-C6-C7 0°; C6-C7-C8-C9 -72°,0.000
2,C1-N2-C4-O5 64°; N2-C4-O5-C6 179°; C4-O5-C6-C7 1°; C6-C7-C8-C9 36°,0.027
3,C1-N2-C4-O5 61°; N2-C4-O5-C6 91°; C4-O5-C6-C7 -171°; C6-C7-C8-C9 -75°,0.042
4,C1-N2-C4-O5 65°; N2-C4-O5-C6 179°; C4-O5-C6-C7 -175°; C6-C7-C8-C9 -70°,0.066
5,C1-N2-C4-O5 -66°; N2-C4-O5-C6 -75°; C4-O5-C6-C7 7°; C6-C7-C8-C9 -73°,0.091

CN(C)CO/C=C\[C@H]1CO1:

conformer,shape,energy above the lowest (eV)
1,C1-N2-C4-O5 65°; N2-C4-O5-C6 169°; C4-O5-C6-C7 160°; C6-C7-C8-C9 150°,0.000
2,C1-N2-C4-O5 -64°; N2-C4-O5-C6 -174°; C4-O5-C6-C7 -179°; C6-C7-C8-C9 152°,0.004
3,C1-N2-C4-O5 171°; N2-C4-O5-C6 -65°; C4-O5-C6-C7 175°; C6-C7-C8-C9 150°,0.021
4,C1-N2-C4-O5 67°; N2-C4-O5-C6 66°; C4-O5-C6-C7 171°; C6-C7-C8-C9 151°,0.025

CN(C)CO/C=C/N:

conformer,shape,energy above the lowest (eV)
1,C1-N2-C4-O5 65°; N2-C4-O5-C6 179°; C4-O5-C6-C7 3°; C6-C7-N8-H19 8°,0.000
2,C1-N2-C4-O5 64°; N2-C4-O5-C6 173°; C4-O5-C6-C7 126°; C6-C7-N8-H19 -140°,0.032
3,C1-N2-C4-O5 170°; N2-C4-O5-C6 -67°; C4-O5-C6-C7 -145°; C6-C7-N8-H19 -138°,0.053
4,C1-N2-C4-O5 -63°; N2-C4-O5-C6 -75°; C4-O5-C6-C7 12°; C6-C7-N8-H19 -9°,0.062
5,C1-N2-C4-O5 -60°; N2-C4-O5-C6 -104°; C4-O5-C6-C7 8°; C6-C7-N8-H19 7°,0.114